Vibrations of C=CO[C@@H](/C=C\Cl)[C@H]1CO1, C7H9ClO2, computed (isolated molecules, harmonic):

Harmonic vibrations (cm^-1): 43, 60, 90, 124, 167, 173, 221, 280, 350, 421, 464, 526, 573, 634, 710, 740, 767, 848, 861, 893, 948, 952, 979, 990, 1033, 1088, 1109, 1155, 1168, 1191, 1224, 1234, 1283, 1306, 1327, 1358, 1384, 1449, 1467, 1536, 1677, 1683, 3068, 3116, 3140, 3172, 3178, 3209, 3215, 3228, 3273
Zero-point energy: 389.3 kJ/mol
Entropy at 298.15 K (vibrations below 60 cm^-1 counted as 60): 427.2 J/(mol K)
Rotational constants (GHz): 1.162, 1.020, 0.644